**Reaction enthalpies from bond strengths (computed, isolated molecules, 298.15 K, bond dissociation enthalpies in kJ/mol, ±2 kJ/mol)**

CC(C)(C)c1cccnc1S + water, O → CC(C)(C)c1cccnc1O + hydrogen sulfide, S: ΔH -19.6 kJ/mol
  broken: C-S in CC(C)(C)c1cccnc1S 335.1, O-H in water, O 496.4
  formed: C-O in CC(C)(C)c1cccnc1O 470.6, S-H in hydrogen sulfide, S 380.5

CC(=O)CCc1cccc(C#N)c1 + ammonia, N → CC(=O)CCc1cccc(N)c1 + hydrogen cyanide, C#N: ΔH 46.6 kJ/mol
  broken: C-C in CC(=O)CCc1cccc(C#N)c1 561.3, N-H in ammonia, N 448.6
  formed: C-N in CC(=O)CCc1cccc(N)c1 435.0, C-H in hydrogen cyanide, C#N 528.3

N#Cc1cc2cccc(C(=O)O)c2[nH]1 + hydrogen bromide, Br → O=C(O)Br + N#Cc1cc2ccccc2[nH]1: ΔH 69.4 kJ/mol
  broken: C-C in N#Cc1cc2cccc(C(=O)O)c2[nH]1 469.4, Br-H in hydrogen bromide, Br 364.7
  formed: C-Br in O=C(O)Br 287.7, C-H in N#Cc1cc2ccccc2[nH]1 477.0